Computed reaction enthalpies from bond strengths (gas phase, 298.15 K, bond dissociation enthalpies in kJ/mol, machine-learned potential, ±2 kJ/mol)

CCC1CC(Cl)C(=O)O1 + chlorine (ClCl) -> O=C1OC(Cl)CC1Cl + chloroethane (CCCl); broken C-C in CCC1CC(Cl)C(=O)O1 379, Cl-Cl in chlorine (ClCl) 242; formed C-Cl in O=C1OC(Cl)CC1Cl 348, C-Cl in chloroethane (CCCl) 354; ΔH 621 - 702 = -81 kJ/mol

CCc1cscn1 + hydrogen fluoride (F) -> CCc1csc(F)n1 + hydrogen ([H][H]); broken C-H in CCc1cscn1 465, F-H in hydrogen fluoride (F) 570; formed C-F in CCc1csc(F)n1 515, H-H in hydrogen ([H][H]) 435; ΔH 1035 - 950 = 85 kJ/mol